Conformers, calculated (isolated molecules, atoms numbered as in the SMILES, hydrogens last, ±0.4 kJ/mol):

C=C(COC)CO/C=C\P(C)C

conformer,shape,ΔE (kJ/mol)
1,C1-C2-C3-O4 -128°; C2-C3-O4-C5 -167°; C1-C2-C6-O7 -131°; C2-C6-O7-C8 67°; C6-O7-C8-C9 -151°,0.00
2,C1-C2-C3-O4 -3°; C2-C3-O4-C5 176°; C1-C2-C6-O7 -130°; C2-C6-O7-C8 67°; C6-O7-C8-C9 -153°,2.18
3,C1-C2-C3-O4 -130°; C2-C3-O4-C5 -176°; C1-C2-C6-O7 -128°; C2-C6-O7-C8 68°; C6-O7-C8-C9 -169°,5.44
4,C1-C2-C3-O4 -125°; C2-C3-O4-C5 69°; C1-C2-C6-O7 -1°; C2-C6-O7-C8 -180°; C6-O7-C8-C9 -165°,6.79
5,C1-C2-C3-O4 -4°; C2-C3-O4-C5 177°; C1-C2-C6-O7 -128°; C2-C6-O7-C8 -174°; C6-O7-C8-C9 171°,7.52

CC(=O)CC1=C[C@H]1C(C)=O

conformer,shape,ΔE (kJ/mol)
1,C1-C2-C4-C5 86°; C2-C4-C5-C6 -119°; C6-C7-C8-C9 -157°,0.00
2,C1-C2-C4-C5 -77°; C2-C4-C5-C6 -24°; C6-C7-C8-C9 -144°,3.59
3,C1-C2-C4-C5 174°; C2-C4-C5-C6 132°; C6-C7-C8-C9 -145°,4.67

N=C([SiH3])Cc1ccc(C(F)(F)F)cc1

conformer,shape,ΔE (kJ/mol)
1,N1-C2-C4-C5 -121°; C2-C4-C5-C6 -112°; C7-C8-C9-F10 75°,0.00
2,N1-C2-C4-C5 -115°; C2-C4-C5-C6 -111°; C7-C8-C9-F10 30°,0.03
3,N1-C2-C4-C5 128°; C2-C4-C5-C6 -67°; C7-C8-C9-F10 -88°,5.20
4,N1-C2-C4-C5 127°; C2-C4-C5-C6 115°; C7-C8-C9-F10 27°,5.36

C=Cc1ncccc1N

conformer,shape,ΔE (kJ/mol)
1,C1-C2-C3-N4 15°; C7-C8-N9-H16 -18°,0.00
2,C1-C2-C3-N4 -152°; C7-C8-N9-H16 -25°,0.97
3,C1-C2-C3-N4 -137°; C7-C8-N9-H16 166°,8.78

O=C(Nc1ccn[nH]1)c1ccc(C(F)F)n1C#Cc1cccnn1

conformer,shape,ΔE (kJ/mol)
1,O1-C2-N3-C4 0°; C2-N3-C4-C5 -180°; O1-C2-C9-C10 -1°; C11-C12-C13-F14 -122°; hydrogen bond N8-H···O1 2.07 Å,0.00
2,O1-C2-N3-C4 -1°; C2-N3-C4-C5 180°; O1-C2-C9-C10 -2°; C11-C12-C13-F14 -6°; hydrogen bond N8-H···O1 2.07 Å,2.97
3,O1-C2-N3-C4 3°; C2-N3-C4-C5 179°; O1-C2-C9-C10 -161°; C11-C12-C13-F14 -15°; hydrogen bond N8-H···O1 2.08 Å,12.40
4,O1-C2-N3-C4 3°; C2-N3-C4-C5 -180°; O1-C2-C9-C10 -157°; C11-C12-C13-F14 20°; hydrogen bond N8-H···O1 2.09 Å,12.64

CC/C=C\OCS

conformer,shape,ΔE (kJ/mol)
1,C1-C2-C3-C4 -119°; C3-C4-O5-C6 -172°; C4-O5-C6-S7 -70°; O5-C6-S7-H17 -68°,0.00
2,C1-C2-C3-C4 -122°; C3-C4-O5-C6 148°; C4-O5-C6-S7 -77°; O5-C6-S7-H17 76°,0.78
3,C1-C2-C3-C4 -118°; C3-C4-O5-C6 143°; C4-O5-C6-S7 -76°; O5-C6-S7-H17 75°,0.82
4,C1-C2-C3-C4 -120°; C3-C4-O5-C6 163°; C4-O5-C6-S7 174°; O5-C6-S7-H17 74°,8.17
5,C1-C2-C3-C4 -22°; C3-C4-O5-C6 149°; C4-O5-C6-S7 -77°; O5-C6-S7-H17 74°,9.33